# Conformers of CCc1cc(/N=C/c2oncc2C(F)F)ncn1 (computed, gas phase, atoms numbered as in the SMILES, hydrogens last, ±0.1 kcal/mol)

conformer: shape | energy above the lowest (kcal/mol)
1: C1-C2-C3-C4 -110°; C4-C5-N6-C7 -164°; N6-C7-C8-O9 -177°; C11-C12-C13-F14 -33° | 0.00
2: C1-C2-C3-C4 113°; C4-C5-N6-C7 -162°; N6-C7-C8-O9 -177°; C11-C12-C13-F14 -47° | 0.06
3: C1-C2-C3-C4 -109°; C4-C5-N6-C7 -164°; N6-C7-C8-O9 -180°; C11-C12-C13-F14 -84° | 0.09
4: C1-C2-C3-C4 112°; C4-C5-N6-C7 -166°; N6-C7-C8-O9 180°; C11-C12-C13-F14 44° | 0.10
5: C1-C2-C3-C4 -109°; C4-C5-N6-C7 -160°; N6-C7-C8-O9 -1°; C11-C12-C13-F14 -28° | 2.82